Computed tautomeric equilibria (gas phase, 298.15 K, ±1.4 to 4 kJ/mol)

tautomer A	tautomer B	ΔH (A to B) (kJ/mol)	ΔG (A to B) (kJ/mol)
CC(=O)C(=O)CN	C=C(O)C(=O)CN	18.4	23.5
CC(=O)C(=O)CN	CC(=O)C(O)C=N	13.7	19.2
CC(=O)C(=O)CN	C=C(O)C(O)C=N	58.3	66.3
CC(=O)C(=O)CN	CC(O)C(=O)C=N	28.6	34.0
N#Cc1nnnn1C(=O)c1cc(O)nc2nc(F)ccc12	N#Cc1nnnn1C(=O)c1cc(=O)[nH]c2nc(F)ccc12	-21.6	-22.2
N#Cc1nnnn1C(=O)c1cc(O)nc2nc(F)ccc12	N#Cc1nnnn1C(=O)C1=c2ccc(F)nc2=NC(=O)C1	146.4	143.1
N#Cc1nnnn1C(=O)c1cc(O)nc2nc(F)ccc12	N#Cc1nnnn1C(=O)c1cc(=O)nc2[nH]c(F)ccc1-2	68.8	67.4
COCC(F)C(=O)NCC(C)C	COCC(F)C(O)=NCC(C)C	64.4	62.6
COCC(F)C(=O)NCC(C)C	COCC(F)=C(O)NCC(C)C	117.4	117.8
OCc1c[nH]c(-c2ccccc2)n1	OCc1cnc(-c2ccccc2)[nH]1	2.0	1.9
CC(=O)C=C(O)C(=O)O	CC(O)=CC(=O)C(=O)O	-6.2	-4.9
CC(=O)C=C(O)C(=O)O	C=C(O)C=C(O)C(=O)O	55.7	57.3
CC(=O)C=C(O)C(=O)O	C=C(O)CC(=O)C(=O)O	59.6	60.9
CC(=O)C=C(O)C(=O)O	CC(=O)CC(=O)C(=O)O	14.0	10.6
O=CCOc1cccc(O)c1	O=CCOC1=CC=CC(=O)C1	62.2	61.9
O=CCOc1cccc(O)c1	O=C1C=CC=C(OC=CO)C1	85.5	85.6
O=CCOc1cccc(O)c1	OC=COc1cccc(O)c1	20.5	23.2
COC(=O)CC(=O)C(=O)C[N+](=O)[O-]	COC(=O)CC(=O)C(O)=C=[N+]([O-])O	162.6	164.3
COC(=O)CC(=O)C(=O)C[N+](=O)[O-]	COC(O)=CC(=O)C(=O)C[N+](=O)[O-]	16.7	21.3
COC(=O)CC(=O)C(=O)C[N+](=O)[O-]	COC(O)=CC(=O)C(O)=C[N+](=O)[O-]	19.1	29.8
COC(=O)CC(=O)C(=O)C[N+](=O)[O-]	COC(=O)C=C(O)C(O)=C=[N+]([O-])O	176.7	181.5
CC(C)CNC(=O)C(N)C(=O)O	CC(C)CN=C(O)C(N)C(=O)O	54.8	55.7
CC(C)CNC(=O)C(N)C(=O)O	CC(C)CNC(=O)C(N)=C(O)O	48.7	48.2
CC(C)CNC(=O)C(N)C(=O)O	CC(C)CNC(O)C(=N)C(=O)O	122.6	121.6
CC(C)CNC(=O)C(N)C(=O)O	CC(C)CNC(O)=C(N)C(=O)O	41.8	42.0